Electron affinities of radicals (calculated, gas phase, 298.15 K, machine-learned potential, ±1.8 kJ/mol):

radical	anion	electron affinity (kJ/mol)
[CH2]S(=O)C=[N+]=[N-]	[CH2-]S(=O)C=[N+]=[N-]	204